**Conformers of CSc1cnnc(CN[C@H]2CC[C@H]3CCC[C@H]3CCO2)n1 (computed, isolated molecules, atoms numbered as in the SMILES, hydrogens last, from a machine-learned potential, ±0.004 eV)**

| conformer | shape | relative energy (eV) |
| --- | --- | --- |
| 1 | C1-S2-C3-C4 -176°; N6-C7-C8-N9 -87°; C7-C8-N9-C10 -80°; C8-N9-C10-C11 178° | 0.000 |
| 2 | C1-S2-C3-C4 180°; N6-C7-C8-N9 8°; C7-C8-N9-C10 -76°; C8-N9-C10-C11 -176° | 0.029 |
| 3 | C1-S2-C3-C4 1°; N6-C7-C8-N9 -98°; C7-C8-N9-C10 -81°; C8-N9-C10-C11 -180° | 0.086 |
| 4 | C1-S2-C3-C4 179°; N6-C7-C8-N9 -21°; C7-C8-N9-C10 155°; C8-N9-C10-C11 178° | 0.089 |
| 5 | C1-S2-C3-C4 -177°; N6-C7-C8-N9 -54°; C7-C8-N9-C10 -70°; C8-N9-C10-C11 -63° | 0.135 |